## Enthalpies of homolysis, calculated (isolated molecules, 298.15 K, from a machine-learned potential, ±0.5 kcal/mol)

### CC(=O)CC(C)(N)C#N

bond	radicals formed	enthalpy of homolysis (kcal/mol)
C-C	C[C](N)CC(C)=O + [C]#N	110.8
N-H	CC(=O)CC(C)([NH])C#N + hydrogen atom, [H]	103.9
C-H	[CH2]C(N)(C#N)CC(C)=O + hydrogen atom, [H]	103.7
C-H	[CH2]C(=O)CC(C)(N)C#N + hydrogen atom, [H]	96.5
C-H	CC(=O)[CH]C(C)(N)C#N + hydrogen atom, [H]	96.2
C-C	methyl radical, [CH3] + CC(N)(C#N)C[C]=O	86.1
C-C	acetyl radical, C[C]=O + [CH2]C(C)(N)C#N	85.5
C-N	C[C](C#N)CC(C)=O + amino radical, [NH2]	78.1
C-C	CC(=O)C[C](N)C#N + methyl radical, [CH3]	73.8
C-C	[CH2]C(C)=O + C[C](N)C#N	68.8

### CC(=O)CC(N)(C#N)c1ccco1

bond	radicals formed	enthalpy of homolysis (kcal/mol)
C-H	CC(=O)CC(N)(C#N)c1[c]cco1 + hydrogen atom, [H]	120.6
C-H	CC(=O)CC(N)(C#N)c1cc[c]o1 + hydrogen atom, [H]	120.3
C-H	CC(=O)CC(N)(C#N)c1c[c]co1 + hydrogen atom, [H]	120.1
N-H	CC(=O)CC([NH])(C#N)c1ccco1 + hydrogen atom, [H]	104.8
C-H	CC(=O)[CH]C(N)(C#N)c1ccco1 + hydrogen atom, [H]	97.9
C-H	[CH2]C(=O)CC(N)(C#N)c1ccco1 + hydrogen atom, [H]	96.5
C-C	CC(=O)C[C](N)c1ccco1 + [C]#N	95.1
C-C	CC(=O)C[C](N)C#N + [c]1ccco1	92.1
C-C	acetyl radical, C[C]=O + [CH2]C(N)(C#N)c1ccco1	86.5
C-C	methyl radical, [CH3] + N#CC(N)(C[C]=O)c1ccco1	86.2
C-N	CC(=O)C[C](C#N)c1ccco1 + amino radical, [NH2]	65.1
C-C	[CH2]C(C)=O + N#C[C](N)c1ccco1	57.8

### CC(=O)CCC(N)(C#N)CCO

bond	radicals formed	enthalpy of homolysis (kcal/mol)
C-C	CC(=O)CC[C](N)CCO + [C]#N	111.6
O-H	CC(=O)CCC(N)(C#N)CC[O] + hydrogen atom, [H]	105.8
N-H	CC(=O)CCC([NH])(C#N)CCO + hydrogen atom, [H]	102.6
C-H	CC(=O)C[CH]C(N)(C#N)CCO + hydrogen atom, [H]	99.2
C-H	CC(=O)CCC(N)(C#N)[CH]CO + hydrogen atom, [H]	99.2
C-H	[CH2]C(=O)CCC(N)(C#N)CCO + hydrogen atom, [H]	96.4
C-O	[CH2]CC(N)(C#N)CCC(C)=O + hydroxyl radical, [OH]	93.6
C-H	CC(=O)[CH]CC(N)(C#N)CCO + hydrogen atom, [H]	93.2
C-H	CC(=O)CCC(N)(C#N)C[CH]O + hydrogen atom, [H]	93.1
C-C	[CH2]C(N)(C#N)CCC(C)=O + [CH2]O	87.6
C-C	methyl radical, [CH3] + N#CC(N)(CCO)CC[C]=O	85.6
C-C	[CH2]C(C)=O + [CH2]C(N)(C#N)CCO	85.3
C-C	acetyl radical, C[C]=O + [CH2]CC(N)(C#N)CCO	82.8
C-N	CC(=O)CC[C](C#N)CCO + amino radical, [NH2]	76.8
C-C	[CH2]CC(C)=O + N#C[C](N)CCO	73.5
C-C	CC(=O)CC[C](N)C#N + [CH2]CO	72.1

### CC(=O)NC(C)(N)C#N

bond	radicals formed	enthalpy of homolysis (kcal/mol)
C-C	C[C](N)NC(C)=O + [C]#N	107.7
N-H	CC(=O)[N]C(C)(N)C#N + hydrogen atom, [H]	106.9
C-H	[CH2]C(N)(C#N)NC(C)=O + hydrogen atom, [H]	104.5
N-H	CC(=O)NC(C)([NH])C#N + hydrogen atom, [H]	103.6
C-H	[CH2]C(=O)NC(C)(N)C#N + hydrogen atom, [H]	100.2
C-N	acetyl radical, C[C]=O + CC([NH])(N)C#N	95.4
C-C	methyl radical, [CH3] + CC(N)(C#N)N[C]=O	88.7
C-N	CC([NH])=O + C[C](N)C#N	78.7
C-C	CC(=O)N[C](N)C#N + methyl radical, [CH3]	75.6
C-N	C[C](C#N)NC(C)=O + amino radical, [NH2]	74.6